## Tautomers, calculated (isolated molecules, 298.15 K, from a machine-learned potential, ±1.9 kJ/mol)

tautomer A	tautomer B	ΔH (A to B) (kJ/mol)	ΔG (A to B) (kJ/mol)
COOCC(=O)NCCN	COOCC(O)=NCCN	61	64